# Computed conformers (isolated molecules, atoms numbered as in the SMILES, hydrogens last, ±0.1 kcal/mol)

## C#CC/C=C\[C@@H]1C[C@H]1CC#N

conformer: shape | ΔE (kcal/mol)
1: C2-C3-C4-C5 123°; C4-C5-C6-C7 -151°; C7-C8-C9-C10 151° | 0.00
2: C2-C3-C4-C5 -104°; C4-C5-C6-C7 116°; C7-C8-C9-C10 152° | 0.07
3: C2-C3-C4-C5 -106°; C4-C5-C6-C7 124°; C7-C8-C9-C10 36° | 0.23
4: C2-C3-C4-C5 -103°; C4-C5-C6-C7 125°; C7-C8-C9-C10 -83° | 0.94

## C#CC/C=C/[C@@H]1C[C@@H]1CC(C)=O

1: C2-C3-C4-C5 -114°; C4-C5-C6-C7 -10°; C7-C8-C9-C10 -143°; C8-C9-C10-C11 168° | 0.00
2: C2-C3-C4-C5 5°; C4-C5-C6-C7 -157°; C7-C8-C9-C10 -145°; C8-C9-C10-C11 151° | 0.03
3: C2-C3-C4-C5 120°; C4-C5-C6-C7 147°; C7-C8-C9-C10 -155°; C8-C9-C10-C11 169° | 1.22

## C#CC/C=C/[C@@H]1C[C@H]1CC(C)=O

1: C2-C3-C4-C5 0°; C4-C5-C6-C7 104°; C7-C8-C9-C10 159°; C8-C9-C10-C11 -173° | 0.00
2: C2-C3-C4-C5 120°; C4-C5-C6-C7 -151°; C7-C8-C9-C10 140°; C8-C9-C10-C11 42° | 0.06
3: C2-C3-C4-C5 122°; C4-C5-C6-C7 102°; C7-C8-C9-C10 158°; C8-C9-C10-C11 -173° | 0.56
4: C2-C3-C4-C5 -1°; C4-C5-C6-C7 -19°; C7-C8-C9-C10 144°; C8-C9-C10-C11 48° | 0.70
5: C2-C3-C4-C5 125°; C4-C5-C6-C7 -14°; C7-C8-C9-C10 144°; C8-C9-C10-C11 50° | 1.36